**Electron affinities of radicals, calculated (isolated molecules, 298.15 K, ±2 kJ/mol)**

| radical | anion | electron affinity (kJ/mol) |
| --- | --- | --- |
| CC(C)(C)C1C[C](Br)C(=O)O1 | CC(C)(C)C1C[C-](Br)C(=O)O1 | 201 |